**Fish of single atoms of B, B14, calculated**

Start (Å):
B 2.61 0.65 0.00
B 1.31 1.26 0.02
B 0.11 1.84 -0.01
B -0.83 1.14 -0.05
B -1.93 0.26 -0.05
B -2.96 -0.60 0.04
B -3.96 -1.37 -0.06
B -4.08 0.01 -0.06
B -3.97 1.35 0.06
B -3.03 0.57 -0.10
B -0.91 -1.15 0.05
B 0.23 -1.92 0.08
B 1.49 -1.30 -0.09
B 2.72 -0.75 0.03

Relaxed: B14
Energy released: 3730 kJ/mol, ±2%

---

**Pair of linked rings of single atoms of H and Li, H10Li14**

Start (Å):
Li 3.04 -0.09 0.07
Li 2.40 1.40 0.03
H 1.51 2.47 0.05
Li 0.07 3.03 -0.02
H -1.56 2.71 -0.07
Li -2.57 1.32 -0.04
Li -2.79 0.01 0.01
Li -2.47 -1.40 0.08
H -1.46 -2.54 -0.07
H 0.01 -2.75 -0.01
H 1.50 -2.42 0.05
Li 2.51 -1.39 0.09
H 5.99 0.07 0.00
H 5.49 0.06 1.61
Li 4.39 -0.00 2.46
Li 2.98 -0.06 2.81
Li 1.46 -0.00 2.64
H 0.57 0.06 1.43
Li 0.06 -0.00 -0.04
Li 0.46 -0.10 -1.44
Li 1.48 0.02 -2.64
H 2.94 0.02 -2.83
H 4.37 -0.02 -2.47
Li 5.49 0.04 -1.39

Relaxed: H4Li14 and 3 H2 (hydrogen)
Energy released: 2850 kJ/mol, ±2%

Heated to 2200 K, 1.5 ps at each temperature: Li7, HLi4, H2Li2, 3 H2 (hydrogen), H and Li

---

**Spiral of single atoms of C, C29**

Start (Å):
C (-0.42, 0.92, -0.03); C (-1.60, -0.10, 0.05); C (-1.19, -1.60, 0.10); C (0.11, -2.33, -0.12); C (1.76, -2.00, -0.01); C (2.75, -0.86, -0.03); C (3.01, 0.56, -0.02); C (2.51, 2.08, -0.01); C (1.44, 3.16, -0.04); C (0.06, 3.70, 0.04); C (-1.50, 3.61, 0.01); C (-2.79, 2.80, 0.04); C (-3.86, 1.85, -0.00); C (-4.37, 0.32, 0.02); C (-4.52, -1.24, -0.08); C (-3.90, -2.75, -0.01); C (-3.00, -3.77, -0.00); C (-1.65, -4.64, -0.05); C (-0.31, -5.11, 0.02); C (1.31, -5.18, 0.04); C (2.67, -4.70, 0.04); C (4.06, -3.87, -0.07); C (5.17, -2.78, 0.01); C (5.64, -1.27, 0.06); C (5.96, 0.26, -0.09); C (5.86, 1.80, 0.01); C (5.27, 3.31, 0.05); C (4.47, 4.52, -0.03); C (3.43, 5.66, 0.11)

Relaxed: C29
Energy released: 47.0 eV, ±2%

Relaxed positions (Å):
C -1.92 -2.33 2.79
C -1.01 -1.44 2.68
C -0.08 -0.55 2.45
C 0.81 0.29 2.19
C 1.69 1.15 1.76
C 2.52 1.94 1.24
C 3.25 2.72 0.40
C 2.54 3.81 -0.17
C 1.49 4.32 -0.54
C 0.18 4.50 -0.87
C -0.99 4.17 -1.01
C -2.14 3.46 -1.06
C -2.91 2.51 -1.01
C -3.45 1.28 -0.89
C -3.59 0.07 -0.75
C -3.41 -1.26 -0.60
C -2.93 -2.38 -0.49
C -2.11 -3.45 -0.42
C -1.14 -4.21 -0.41
C 0.10 -4.74 -0.45
C 1.31 -4.94 -0.53
C 2.65 -4.78 -0.62
C 3.78 -4.32 -0.70
C 4.82 -3.46 -0.75
C 5.51 -2.44 -0.75
C 5.85 -1.14 -0.66
C 5.82 0.08 -0.53
C 5.28 1.30 -0.27
C 4.50 2.21 -0.01

---

**Star of single atoms of H, H20**

Start (Å):
H (-0.39, 3.02, -0.01); H (-0.81, 1.93, -0.07); H (-1.10, 0.67, -0.19); H (-1.61, -0.40, -0.11); H (-1.76, -1.60, -0.11); H (-2.25, -2.66, -0.02); H (-1.07, -2.35, -0.07); H (-0.07, -1.66, 0.07); H (0.94, -0.85, 0.02); H (1.91, -0.24, 0.02); H (2.90, 0.41, 0.14); H (3.81, 1.25, -0.02); H (1.83, 1.43, 0.05); H (0.70, 1.32, -0.08); H (-1.91, 1.30, 0.02); H (-3.07, 1.27, -0.04); H (-2.82, 0.58, 0.04); H (1.18, -2.49, 0.02); H (2.10, -3.18, 0.08); H (1.92, -1.53, -0.14)

Relaxed: 10 H2 (hydrogen)
Energy released: 439 kcal/mol, ±2%

Relaxed positions (Å):
H -0.17 4.93 -0.00
H -0.18 4.19 -0.07
H -1.31 1.35 -0.38
H -3.11 -1.05 -0.57
H -3.31 -1.72 -0.32
H -2.00 -4.62 0.09
H -1.56 -4.08 -0.16
H -0.35 -1.27 0.25
H 0.38 -1.33 0.18
H 3.27 -0.85 -0.15
H 5.22 1.16 0.24
H 5.36 1.89 0.15
H 2.00 1.88 0.14
H 1.45 1.43 0.36
H -1.93 1.68 -0.14
H -5.18 1.74 0.03
H -4.95 1.04 0.10
H 1.46 -4.01 0.10
H 1.91 -4.56 -0.11
H 3.44 -1.58 -0.14